Electron affinities of radicals, calculated (gas phase, 298.15 K, from a machine-learned potential, ±0.6 kcal/mol):

radical: anion; electron affinity (kcal/mol)
CCc1ccc2nc([NH])[nH]c2c1: CCc1ccc2nc([NH-])[nH]c2c1; 49.6
[CH2]S(=O)(=O)c1ccc2nc(C(C)C)[nH]c2c1: [CH2-]S(=O)(=O)c1ccc2nc(C(C)C)[nH]c2c1; 53.0
CCc1ccc2c(c1)[N]C(N)=N2: CCc1ccc2nc(N)[n-]c2c1; 59.1
CCc1ccc2nc(C[O])[nH]c2c1: CCc1ccc2nc(C[O-])[nH]c2c1; 63.2
CCC1=Nc2ccc(CC)cc2[N]1: CCc1ccc2nc(CC)[n-]c2c1; 68.6
CC(C)C1=Nc2ccccc2[N]1: CC(C)c1nc2ccccc2[n-]1; 71.3
CCc1ccc2c(c1)[N]C(Cc1ccccc1)=N2: CCc1ccc2nc(Cc3ccccc3)[n-]c2c1; 71.8
CCc1ccc2c(c1)[N]C(F)=N2: CCc1ccc2nc(F)[n-]c2c1; 75.6
CCc1ccc2c(c1)[N]C(CO)=N2: CCc1ccc2nc(CO)[n-]c2c1; 76.3
CCc1ccc2c(c1)[N]C(Cl)=N2: CCc1ccc2nc(Cl)[n-]c2c1; 77.4
CCc1ccc2c(c1)[N]C(C(=O)OC)=N2: CCc1ccc2nc(C(=O)OC)[n-]c2c1; 79.2
CC(C)C1=Nc2ccc(S(C)(=O)=O)cc2[N]1: CC(C)c1nc2ccc(S(C)(=O)=O)cc2[n-]1; 86.2
CC(C)C1=Nc2ccc([N+](=O)[O-])cc2[N]1: CC(C)c1nc2ccc([N+](=O)[O-])cc2[n-]1; 88.2
CCc1ccc2c(c1)[N]C(C#N)=N2: CCc1ccc2nc(C#N)[n-]c2c1; 88.4
CCc1ccc2c(c1)[N]C(C(=O)O)=N2: CCc1ccc2nc(C(=O)O)[n-]c2c1; 88.9
CCc1ccc2nc(C([O])=O)[nH]c2c1: CCc1ccc2nc(C(=O)[O-])[nH]c2c1; 94.0